# Conformers, calculated (gas phase, atoms numbered as in the SMILES, hydrogens last, ±0.4 kJ/mol)

## CSC/C=C/C#N

conformer	shape	energy above the lowest (kJ/mol)
1	C1-S2-C3-C4 -67°; S2-C3-C4-C5 112°	0.00
2	C1-S2-C3-C4 73°; S2-C3-C4-C5 115°	7.01
3	C1-S2-C3-C4 168°; S2-C3-C4-C5 114°	7.61
4	C1-S2-C3-C4 179°; S2-C3-C4-C5 0°	9.35

## CSC/C=C\C#N

conformer	shape	energy above the lowest (kJ/mol)
1	C1-S2-C3-C4 -70°; S2-C3-C4-C5 107°	0.00
2	C1-S2-C3-C4 173°; S2-C3-C4-C5 117°	9.82
3	C1-S2-C3-C4 -75°; S2-C3-C4-C5 -118°	10.04

## CS(=O)(=O)[C@@H]1CC[C@@H](F)C1=O

conformer	shape	energy above the lowest (kJ/mol)
1	C1-S2-C5-C6 -178°	0.00
2	C1-S2-C5-C6 -177°	0.19
3	C1-S2-C5-C6 -69°	18.33
4	C1-S2-C5-C6 83°	19.64

## c1ncc2c(n1)C[C@@H]1CCCCS[C@@H]1CCC2

conformer	shape	energy above the lowest (kJ/mol)
1	differs in other angles	0.00
2	differs in other angles	10.40
3	differs in other angles	13.26
4	differs in other angles	17.13
5	differs in other angles	25.34